**Bonds broken and formed, calculated (gas phase, 298.15 K, bond dissociation enthalpies in kJ/mol, ±1.9 kJ/mol)**

OCCC=CCF + N -> NCO + CC=CCF
Broken: C-C in OCCC=CCF 305.7, N-H in N 448.6
Formed: C-N in NCO 368.7, C-H in CC=CCF 366.8
ΔH = 754.3 - 735.5 = 18.8 kJ/mol

CCOc1nnno1 + [H][H] -> CC + Oc1nnno1
Broken: C-O in CCOc1nnno1 324.0, H-H in [H][H] 435.4
Formed: C-H in CC 422.8, O-H in Oc1nnno1 401.1
ΔH = 759.4 - 823.9 = -64.5 kJ/mol